## Bonds broken and formed, calculated (isolated molecules, 298.15 K, bond dissociation enthalpies in kJ/mol, ±1.9 kJ/mol)

O=C=NCC1CC1 + C -> CN=C=O + CC1CC1: ΔH 22.3 kJ/mol
  broken: N-C in O=C=NCC1CC1 375.2, C-H in C 438.0
  formed: N-C in CN=C=O 378.7, C-H in CC1CC1 412.2